Enthalpies of isomers, calculated (gas phase, 298.15 K)

C6H7NO2 (±0.018 eV):

isomer: ΔH relative to the lowest isomer listed (eV)
C#CCC(=O)O/N=C/C: 3.014
C#CCCC(O)(O)C#N: 1.791
N#C[C@H](C=O)C[C@H]1CO1: 1.675
C#C[C@H]1C[C@H](N)C(=O)O1: 1.429
C#CC(=O)CCC(N)=O: 1.091
CC(=O)Nc1ccco1 (2-acetamidofuran): 0.000

C10H10N2O (±0.02 eV):

COc1ccc([C@H]2N[C@@H]2C#N)cc1: 2.761
c1ccc(NCc2cnoc2)cc1: 2.704
N#CC/C(Cc1ccccc1)=N\O: 2.628
N#Cc1ccc(C/C(O)=C/N)cc1: 1.518
C=C[C@H](N=C=O)c1ccc(N)cc1: 1.428
CC(=O)Cc1cccnc1CC#N: 1.178
OCCc1ccc2ncncc2c1: 0.984
NCc1ccc2ccc(O)cc2n1: 0.726
CC(=O)Nc1ccc(CC#N)cc1: 0.629
CC(=O)Nc1c[nH]c2ccccc12: 0.314
CC(=O)Nc1cccc2cc[nH]c12: 0.174
Cc1c[nH]c2cc(C(N)=O)ccc12: 0.000

C12H18OSSi (±0.011 eV):

C=CO[C@H](/C=C\[Si](C)(C)C)c1cccs1: 0.085
C=CO[C@H](/C=C/[Si](C)(C)C)c1cccs1: 0.000

C14H11N3O (±0.012 eV):

Oc1nccn1/C=N\c1ccc2ccccc2c1: 0.223
Oc1nccn1/C=N/c1ccc2ccccc2c1: 0.000

C14H18O (±0.011 eV):

COc1ccc(/C=C\C=C/C(C)C)cc1: 0.165
COc1ccc(/C=C\C=C\C(C)C)cc1: 0.105
COc1ccc(/C=C/C=C\C(C)C)cc1: 0.051
COc1ccc(/C=C/C=C/C(C)C)cc1: 0.000

C17H24S2 (±0.013 eV):

SC[C@H](c1ccccc1)[C@@]12CCCC[C@H]1CCSC2: 0.355
SC[C@H](c1ccccc1)[C@]12CCCC[C@@H]1CCSC2: 0.141
SC[C@H](c1ccccc1)[C@@]12CCCC[C@@H]1CCSC2: 0.083
SC[C@H](c1ccccc1)[C@]12CCCC[C@H]1CCSC2: 0.000

C11H13ClO2 (±0.01 eV):

COc1ccc(/C=C\OCCCl)cc1: 0.012
COc1ccc(/C=C/OCCCl)cc1: 0.000

C4H9NO3S (±0.018 eV):

CS(=O)(=O)[C@H]1CNCO1: 1.250
CCS(=O)(=O)NCC=O: 0.959
CN(C=O)CS(C)(=O)=O: 0.681
COC(=O)C[C@](N)(O)S: 0.080
CS(=O)(=O)CCC(N)=O: 0.000